# Torsional energies of [SiH3]OCCl (computed, isolated molecules, the rest relaxed at each angle, atoms numbered as in the SMILES, hydrogens last, from a machine-learned potential, ±0.004 eV)

{"si1_o2_c3_cl4_angle_degrees": -120, "torsional_energy_ev": 0.082}
{"si1_o2_c3_cl4_angle_degrees": -60, "torsional_energy_ev": 0.000}
{"si1_o2_c3_cl4_angle_degrees": 0, "torsional_energy_ev": 0.054}
{"si1_o2_c3_cl4_angle_degrees": 60, "torsional_energy_ev": 0.000}
{"si1_o2_c3_cl4_angle_degrees": 120, "torsional_energy_ev": 0.082}
{"si1_o2_c3_cl4_angle_degrees": 180, "torsional_energy_ev": 0.112}